Bonds broken and formed (computed, isolated molecules, 298.15 K, bond dissociation enthalpies in kJ/mol, machine-learned potential, ±2 kJ/mol):

C=CC(N)N=C=O + CCl (chloromethane) -> CN (methylamine) + C=CC(Cl)N=C=O
Broken: N-C in C=CC(N)N=C=O 294.2, C-Cl in CCl (chloromethane) 349.7
Formed: N-C in CN (methylamine) 352.4, C-Cl in C=CC(Cl)N=C=O 266.9
ΔH = 643.9 - 619.3 = 24.6 kJ/mol